**Calculated bonds broken and formed (gas phase, 298.15 K, bond dissociation enthalpies in kcal/mol, machine-learned potential, ±0.5 kcal/mol)**

COC(=O)C(N)[N+](=O)[O-] + S (hydrogen sulfide) → NS + COC(=O)C[N+](=O)[O-]
Broken: N-C in COC(=O)C(N)[N+](=O)[O-] 90.5, S-H in S (hydrogen sulfide) 90.9
Formed: N-S in NS 66.6, C-H in COC(=O)C[N+](=O)[O-] 99.1
ΔH = 181.4 - 165.7 = 15.7 kcal/mol

COC(=O)COC(=O)C(N)C#N + N (ammonia) → N#CC(N)C(=O)OCN + COC=O (methyl formate)
Broken: C-C in COC(=O)COC(=O)C(N)C#N 91.7, N-H in N (ammonia) 107.2
Formed: C-N in N#CC(N)C(=O)OCN 92.6, C-H in COC=O (methyl formate) 99.4
ΔH = 198.9 - 192.0 = 6.9 kcal/mol